Computed reaction enthalpies from bond strengths (gas phase, 298.15 K, bond dissociation enthalpies in kJ/mol, from a machine-learned potential, ±2 kJ/mol)

CCc1ccc2cc(C=O)oc2c1 + N → CCN + O=Cc1cc2ccccc2o1
Broken: C-C in CCc1ccc2cc(C=O)oc2c1 430.0, N-H in N 448.6
Formed: C-N in CCN 356.1, C-H in O=Cc1cc2ccccc2o1 473.4
ΔH = 878.6 - 829.5 = 49.1 kJ/mol